Calculated conformers of C/C(F)=C\OC(F)(F)F (gas phase, atoms numbered as in the SMILES, hydrogens last, ±0.1 kcal/mol)

conformer: shape | relative energy (kcal/mol)
- 1: C2-C4-O5-C6 121°; C4-O5-C6-F7 58° | 0.00
- 2: C2-C4-O5-C6 179°; C4-O5-C6-F7 -60° | 0.51